**Geometry of NC(=O)[C@@H]1CCSC[C@H](B(O)O)[C@@H]1CCO, C9H18BNO4S (computed, gas phase, Å, at the energy minimum)**

Rotational constants (GHz): 0.501, 0.423, 0.307

34
NC(=O)[C@@H]1CCSC[C@H](B(O)O)[C@@H]1CCO
N 0.54 -1.89 -2.84
C -0.42 -1.93 -1.87
O -1.57 -2.25 -2.12
C 0.06 -1.55 -0.47
C -0.74 -2.33 0.56
C -0.30 -2.13 2.01
S -0.93 -0.65 2.81
C 0.14 0.69 2.19
C 0.90 0.45 0.88
B 1.82 1.72 0.62
O 2.78 1.97 1.56
O 1.77 2.55 -0.46
C 0.06 -0.01 -0.34
C -1.35 0.57 -0.42
C -1.39 2.06 -0.66
O -0.62 2.36 -1.84
H 0.25 -1.99 -3.79
H 1.45 -1.51 -2.65
H 1.11 -1.87 -0.39
H -1.80 -2.09 0.47
H -0.65 -3.39 0.32
H -0.71 -2.94 2.62
H 0.79 -2.19 2.11
H 0.86 0.93 2.96
H -0.54 1.55 2.10
H 1.62 -0.34 1.09
H 3.29 2.75 1.34
H 1.03 2.41 -1.07
H 0.59 0.34 -1.23
H -1.90 0.36 0.49
H -1.89 0.08 -1.24
H -0.98 2.62 0.19
H -2.43 2.38 -0.81
H -0.84 3.25 -2.13